Tautomeric equilibria (calculated, isolated molecules, 298.15 K, machine-learned potential, ±0.5 kcal/mol)

| tautomer A | tautomer B | ΔH (A to B) (kcal/mol) | ΔG (A to B) (kcal/mol) |
| --- | --- | --- | --- |
| CN(C)c1ccc(C(=O)O)cc1O | CN(C)C1C=CC(C(=O)O)=CC1=O | 27.0 | 26.6 |
| CS(=O)(=O)CC(=O)CN[N+](=O)[O-] | CS(=O)(=O)CC(O)=CN[N+](=O)[O-] | 5.3 | 5.5 |
| CS(=O)(=O)CC(=O)CN[N+](=O)[O-] | CS(=O)(=O)C=C(O)CN[N+](=O)[O-] | 4.4 | 4.9 |
| COCC(C)(C)C(C)=O | C=C(O)C(C)(C)COC | 10.4 | 11.4 |
| O=[N+]([O-])C1CCC(Br)C1 | [O-][N+](O)=C1CCC(Br)C1 | 10.2 | 10.2 |